Calculated reaction enthalpies from bond strengths (isolated molecules, 298.15 K, bond dissociation enthalpies in kJ/mol, ±2 kJ/mol)

CC(=S)S(C)=O + Cl (hydrogen chloride) -> CCl (chloromethane) + CS(=O)C=S: ΔH 65 kJ/mol
  broken: C-C in CC(=S)S(C)=O 364, Cl-H in Cl (hydrogen chloride) 431
  formed: C-Cl in CCl (chloromethane) 350, C-H in CS(=O)C=S 380

COC(=O)CNC(=O)CC(N)=O + N (ammonia) -> NCC(N)=O + COC(=O)CNC=O: ΔH 66 kJ/mol
  broken: C-C in COC(=O)CNC(=O)CC(N)=O 366, N-H in N (ammonia) 449
  formed: C-N in NCC(N)=O 352, C-H in COC(=O)CNC=O 397